## Calculated bonds broken and formed (gas phase, 298.15 K, bond dissociation enthalpies in kJ/mol, ±2 kJ/mol)

C=CCCCCC(N)=O + [H][H] → CCCCC(N)=O + C=C: ΔH -32 kJ/mol
  broken: C-C in C=CCCCCC(N)=O 420, H-H in [H][H] 435
  formed: C-H in CCCCC(N)=O 425, C-H in C=C 462